Bond lengths and angles, calculated (isolated molecules, atoms numbered as in the SMILES, hydrogens last)

**C[Si](C)(C)CCBr**

| bond | length (Å) |
| --- | --- |
| C1-Si2 | 1.866 |
| Si2-C3 | 1.869 |
| Si2-C4 | 1.868 |
| Si2-C5 | 1.887 |
| C5-C6 | 1.508 |
| C6-Br7 | 1.961 |

| angle | value (degrees) |
| --- | --- |
| C1-Si2-C3 | 110.1 |
| C1-Si2-C4 | 110.2 |
| C1-Si2-C5 | 107.9 |
| C3-Si2-C4 | 109.7 |
| C3-Si2-C5 | 109.5 |
| C4-Si2-C5 | 109.5 |
| Si2-C5-C6 | 113.2 |
| C5-C6-Br7 | 112.2 |

**Cc1ccc([C@H](Br)CBr)cc1**

| bond | length (Å) |
| --- | --- |
| C1-C2 | 1.502 |
| C2:C3 | 1.392 |
| C3:C4 | 1.391 |
| C4:C5 | 1.390 |
| C5-C6 | 1.495 |
| C6-Br7 | 1.975 |
| C6-C8 | 1.511 |
| C8-Br9 | 1.947 |
| C5:C10 | 1.395 |
| C10:C11 | 1.386 |
| C11:C2 | 1.397 |

| angle | value (degrees) |
| --- | --- |
| C1-C2-C3 | 121.0 |
| C1-C2-C11 | 120.8 |
| C3-C2-C11 | 118.2 |
| C2-C3-C4 | 120.9 |
| C3-C4-C5 | 120.6 |
| C4-C5-C6 | 119.6 |
| C4-C5-C10 | 118.9 |
| C6-C5-C10 | 121.5 |
| C5-C6-Br7 | 110.2 |
| C5-C6-C8 | 115.5 |
| Br7-C6-C8 | 105.4 |
| C6-C8-Br9 | 109.7 |
| C5-C10-C11 | 120.4 |
| C10-C11-C2 | 121.1 |